Computed acidities (gas phase, 298.15 K, ±2 kJ/mol)

C=CCOC(=O)C(O)CC

ion formed,atom,deprotonation enthalpy (kJ/mol)
C=CCOC(=O)[C-](O)CC,C,1542
C=CCOC(=O)C([O-])CC,O,1542

COCC(=O)OC(C)CCc1ccccc1

ion formed,atom,deprotonation enthalpy (kJ/mol)
CO[CH-]C(=O)OC(C)CCc1ccccc1,C,1534

CB(C)CS(C)(=O)=O

ion formed,atom,deprotonation enthalpy (kJ/mol)
CB(C)[CH-]S(C)(=O)=O,C,1422

C=CC=C(OC)C(=O)CC(C)=O

ion formed,atom,deprotonation enthalpy (kJ/mol)
C=CC=C(OC)C(=O)[CH-]C(C)=O,C,1403
C=CC=C(OC)C(=O)CC([CH2-])=O,C,1502

C=CC=C(C#N)C(=O)C(C)C

ion formed,atom,deprotonation enthalpy (kJ/mol)
C=CC=C(C#N)C(=O)[C-](C)C,C,1480

CC(C)CN(C)C(=O)CCl

ion formed,atom,deprotonation enthalpy (kJ/mol)
CC(C)CN(C)C(=O)[CH-]Cl,C,1532

NC(=O)c1ccc(CO)o1

ion formed,atom,deprotonation enthalpy (kJ/mol)
[NH-]C(=O)c1ccc(CO)o1,N,1480
NC(=O)c1ccc(C[O-])o1,O,1516

O=C1CC(F)CCN1F

ion formed,atom,deprotonation enthalpy (kJ/mol)
O=C1[CH-]C(F)CCN1F,C,1476